## Isomers of C7H12O3 (computed, isolated molecules, 298.15 K, from a machine-learned potential, ±0.8 kJ/mol)

isomer	enthalpy above the lowest of these (kJ/mol)
C#CC[C@H](O)[C@@H](O)CCO	0
C#CC[C@H](O)[C@H](O)CCO	4